Geometry (calculated, isolated molecules, Å, at the energy minimum)

C=C(CO/C=C\OC(C)=O)OC(F)(F)F, C8H9F3O4

Rotational constants (GHz): 1.638, 0.190, 0.185

24
C=C(CO/C=C\OC(C)=O)OC(F)(F)F C8H9F3O4
C -2.0914 2.4432 -3.2314
C 0.7084 -1.6649 1.1103
C -0.5874 -1.3871 1.1166
C -1.3407 2.8567 -2.0047
H -1.3850 2.2594 -4.0382
H -1.2871 -1.8415 1.7965
H 1.6753 1.3341 0.8514
O -0.5303 1.8446 -1.5901
C 1.0612 1.1493 -0.0200
H 0.1758 3.0741 -0.0403
C 0.2513 2.0962 -0.4830
F -0.2140 -4.0759 2.2847
F 1.5757 -4.0466 3.4754
H -0.9465 -0.6703 0.3962
H -2.6252 1.5150 -3.0430
C 0.6991 -3.2872 2.8455
H 2.5684 -0.6885 0.7776
O 1.3807 -2.5571 1.9386
O 1.1887 -0.0601 -0.6327
C 1.7301 -1.0688 0.1856
H -2.7822 3.2290 -3.5127
F 0.0770 -2.5297 3.7463
H 2.1131 -1.8418 -0.4784
O -1.4147 3.9180 -1.4502

C=C(CO/C=C/OC(C)=O)[S@@](C)=O, C8H12O4S

Rotational constants (GHz): 2.046, 0.230, 0.224

25
C=C(CO/C=C/OC(C)=O)[S@@](C)=O C8H12O4S
O 0.9889 0.5798 -2.7233
C 0.1507 -0.6514 1.1432
O -0.8132 0.2585 4.9096
O -0.2882 -1.0334 -3.6472
H 1.9627 0.4277 -5.1588
S -0.3969 0.7079 3.5620
C 0.0550 -1.9167 3.2993
O 0.9082 0.5215 0.8894
H -2.3112 2.0098 3.1818
C 1.1020 0.8186 -0.4195
H 0.1067 -0.8104 -1.4335
C -0.0376 -0.7782 2.6194
H 0.3176 -2.8406 2.8025
H 0.6670 -1.5316 0.7500
C 0.6721 0.1048 -1.4595
C -1.8996 1.1438 2.6698
C 0.4407 -0.0871 -3.7711
H 0.3905 0.0192 -5.8858
H -0.8171 -0.5686 0.6356
H -2.5943 0.3081 2.7174
C 0.8831 0.5243 -5.0635
H 0.6432 1.5851 -5.0709
H 1.6672 1.7285 -0.5515
H -0.1475 -1.9245 4.3616
H -1.6499 1.4047 1.6429

C=C(CO/C=C\OC(C)=O)[S@@](C)=O, C8H12O4S

Rotational constants (GHz): 1.266, 0.344, 0.302

25
C=C(CO/C=C\OC(C)=O)[S@@](C)=O C8H12O4S
H 3.2286 -2.0365 1.8523
C -1.8838 -0.9996 -1.2550
H -1.9988 -1.0165 -2.3422
O -3.3840 1.7273 1.2775
C 3.4831 -0.9798 1.8805
H -3.3496 2.1475 -1.0250
H 4.5262 -0.8452 2.1414
H -2.4113 -1.8538 -0.8346
H -0.4067 -0.2089 1.2764
H 2.2656 0.5308 -1.5756
H 2.8500 -0.5057 2.6285
C 1.5520 -0.0882 -1.0600
C -2.8987 1.2780 -1.4848
O 3.9918 0.2969 -0.0983
C 3.2202 -0.3569 0.5460
O 1.9461 -0.6280 0.1461
C -2.4433 0.2859 -0.7240
C -0.9866 0.6790 1.5175
O -0.5162 -1.2054 -0.9092
H -0.6097 1.5504 0.9859
H -0.9982 0.8597 2.5898
C 0.3416 -0.3584 -1.5389
H 0.0218 0.0732 -2.4783
H -2.8371 1.2207 -2.5635
S -2.7031 0.4331 1.0476

C=C(CO/C=C\OC(C)=O)SC, C8H12O3S

Rotational constants (GHz): 1.505, 0.391, 0.347

24
C=C(CO/C=C\OC(C)=O)SC C8H12O3S
C -0.9244 -1.9771 2.2941
H -2.6205 -0.7402 2.6486
H -2.5002 -2.1796 3.6959
C -1.5908 1.1261 -0.8887
H 2.5793 0.7276 -3.2486
H -1.2326 1.5455 0.0447
H 2.7018 1.4338 -1.0707
H -1.4360 0.0505 -0.8940
H 2.1444 -0.7990 -0.6612
H 0.9864 0.7505 -4.1986
C -1.9476 -1.3832 3.2113
C 1.3792 -0.4845 0.0363
H -2.6506 1.3400 -1.0085
H 0.8971 -2.4514 0.6641
O -0.6837 -3.1455 2.1633
C 0.7063 -1.3947 0.7346
C 1.6383 1.6338 -0.9082
O -0.2795 -0.9927 1.6132
H 1.5125 2.6648 -0.5867
S -0.7983 1.8908 -2.3234
O 1.1667 0.8474 0.1837
C 1.5143 0.9196 -3.2714
C 0.8861 1.3848 -2.1864
H -1.4482 -0.7675 3.9566

C=C(CO/C=C/OC(C)=O)[Si](C)(C)C, C10H18O3Si

Rotational constants (GHz): 1.016, 0.303, 0.287

32
C=C(CO/C=C/OC(C)=O)[Si](C)(C)C C10H18O3Si
H -1.2704 0.9335 -4.0382
H -1.2635 -1.2506 -1.1582
C -1.4480 -1.0940 3.3948
H -1.9108 -3.1339 3.8257
C -0.3873 -1.2544 -1.8076
O -1.9517 -0.0177 3.2148
C -0.2799 2.3366 -0.0517
H 1.7733 1.5180 1.2650
H 1.6479 -2.0588 1.2821
C 1.3310 -1.0278 1.2219
C -1.9665 -2.1620 4.3081
H 2.6632 1.4906 -0.2689
H -1.3446 -2.1954 5.2014
C 1.8186 0.4274 -3.0893
H -2.9873 -1.9288 4.5880
C -1.0835 1.4221 -3.0804
Si 0.2186 0.4824 -2.1269
H 2.5865 -0.1054 -2.5268
H -0.6641 -1.7375 -2.7468
H -0.0942 2.8492 0.8878
O 2.0904 -0.3129 0.3569
H 0.3826 -1.8589 -1.3291
H -1.1640 2.6403 -0.5963
O -0.3006 -1.4976 2.8000
C 0.5418 1.3838 -0.5081
H -2.0308 1.4571 -2.5408
H 2.1895 1.4306 -3.3049
H 1.6821 -0.0897 -4.0404
H -0.7705 2.4470 -3.2823
C 0.3075 -0.5810 1.9488
C 1.8035 1.0821 0.2610
H -0.1188 0.4057 1.9404

C=C(CO/C=C\OC(C)=O)c1ccncc1, C12H13NO3

Rotational constants (GHz): 0.718, 0.445, 0.329

29
C=C(CO/C=C\OC(C)=O)c1ccncc1 C12H13NO3
H 0.9076 -0.4158 2.9032
N 2.7874 1.4101 -1.8887
H -0.6022 -1.3733 -3.3869
C -0.3101 -1.4200 -2.3442
H 0.4606 -1.2917 1.4352
C -2.2336 -1.4869 0.7401
C 3.0676 0.5928 -0.8726
C 0.1600 -0.4960 2.1140
C -1.5382 -1.4509 -1.4894
H -2.9744 -1.3819 2.6620
H 2.5265 -0.3038 0.9904
C -2.1001 -1.2435 2.0448
H 4.0200 0.0807 -0.9238
H 1.3884 2.7046 -2.6610
H 0.2746 -2.3205 -2.1637
H -3.1876 -1.7810 0.3366
O -1.1957 -1.3925 -0.1706
C -0.8695 1.7248 1.7234
H -1.5607 1.5267 2.5287
C 1.6126 2.0473 -1.8307
C 0.9924 1.0375 0.2624
C 0.0436 0.8156 1.3712
C 0.6972 1.8951 -0.8003
O -1.0367 -0.8517 2.7908
H -0.2489 2.4152 -0.8449
H 0.3086 -0.5641 -2.0819
O -2.6712 -1.5300 -1.8739
H -0.9367 2.6796 1.2232
C 2.2184 0.3737 0.2066